Conformers, calculated (isolated molecules, atoms numbered as in the SMILES, hydrogens last, from a machine-learned potential, ±0.004 eV)

**Cc1ccc(/C=C/N(C)CBr)cc1**

{"conformer": "1", "shape": "C4-C5-C6-C7 -23°; C6-C7-N8-C9 4°; C7-N8-C10-Br11 -77°", "delta_e_ev": 0.000}
{"conformer": "2", "shape": "C4-C5-C6-C7 24°; C6-C7-N8-C9 -145°; C7-N8-C10-Br11 -76°", "delta_e_ev": 0.016}

**C[S@@](=O)C[C@@H](N)C(=O)O**

{"conformer": "1", "shape": "C1-S2-C4-C5 -175°; S2-C4-C5-N6 72°; C4-C5-N6-H16 -152°; C4-C5-C7-O8 71°; C5-C7-O9-H18 -2°; hydrogen bond N6-H···O3 2.08 Å; hydrogen bond O9-H···N6 1.89 Å", "delta_e_ev": 0.000}
{"conformer": "2", "shape": "C1-S2-C4-C5 -61°; S2-C4-C5-N6 -49°; C4-C5-N6-H16 23°; C4-C5-C7-O8 41°; C5-C7-O9-H18 3°; hydrogen bond N6-H···O3 1.97 Å; hydrogen bond O9-H···N6 1.86 Å", "delta_e_ev": 0.009}
{"conformer": "3", "shape": "C1-S2-C4-C5 -71°; S2-C4-C5-N6 137°; C4-C5-N6-H16 -172°; C4-C5-C7-O8 -114°; C5-C7-O9-H18 0°; hydrogen bond O9-H···O3 1.72 Å", "delta_e_ev": 0.017}
{"conformer": "4", "shape": "C1-S2-C4-C5 -168°; S2-C4-C5-N6 76°; C4-C5-N6-H16 47°; C4-C5-C7-O8 30°; C5-C7-O9-H18 5°; hydrogen bond N6-H···O3 2.29 Å; hydrogen bond O9-H···N6 1.93 Å", "delta_e_ev": 0.034}

**c1cnnc(/N=N/[C@@H]2CNCCCSC2)c1**

{"conformer": "1", "shape": "N4-C5-N6-N7 -160°; N6-N7-C8-C9 -94°", "delta_e_ev": 0.000}
{"conformer": "2", "shape": "N4-C5-N6-N7 -47°; N6-N7-C8-C9 -100°", "delta_e_ev": 0.047}
{"conformer": "3", "shape": "N4-C5-N6-N7 154°; N6-N7-C8-C9 -130°", "delta_e_ev": 0.101}
{"conformer": "4", "shape": "N4-C5-N6-N7 161°; N6-N7-C8-C9 -93°", "delta_e_ev": 0.143}

**CC(C)c1cc(C#N)on1**

{"conformer": "1", "shape": "C1-C2-C4-C5 -62°", "delta_e_ev": 0.000}
{"conformer": "2", "shape": "C1-C2-C4-C5 118°", "delta_e_ev": 0.043}

**C#CNNc1nsc([C@@](C#N)(c2cc(C#C)nnn2)C(F)(F)F)n1**

{"conformer": "1", "shape": "C2-N3-N4-C5 48°; N3-N4-C5-N6 -152°; S7-C8-C9-C10 -9°; C8-C9-C12-C13 46°; C8-C9-C20-F21 54°", "delta_e_ev": 0.000}
{"conformer": "2", "shape": "C2-N3-N4-C5 55°; N3-N4-C5-N6 26°; S7-C8-C9-C10 74°; C8-C9-C12-C13 51°; C8-C9-C20-F21 -59°", "delta_e_ev": 0.143}
{"conformer": "3", "shape": "C2-N3-N4-C5 -51°; N3-N4-C5-N6 149°; S7-C8-C9-C10 -33°; C8-C9-C12-C13 -159°; C8-C9-C20-F21 -69°", "delta_e_ev": 0.147}

**CO[C@@H]1CN[C@@H]2CCNCC[C@@H]21**

{"conformer": "1", "shape": "C1-O2-C3-C4 -77°", "delta_e_ev": 0.000}
{"conformer": "2", "shape": "C1-O2-C3-C4 -70°", "delta_e_ev": 0.024}
{"conformer": "3", "shape": "C1-O2-C3-C4 -69°", "delta_e_ev": 0.045}
{"conformer": "4", "shape": "C1-O2-C3-C4 44°", "delta_e_ev": 0.075}
{"conformer": "5", "shape": "C1-O2-C3-C4 -78°", "delta_e_ev": 0.082}